Calculated positions (Å) and forces (meV/Å, ±9), distorted molecules. Atoms in the order of the SMILES, hydrogens last

C=C[C@H](S/C=C\Br)c1ccncc1:

Energy above the relaxed shape: 455 meV

{"atoms": ["C", "C", "C", "S", "C", "C", "Br", "C", "C", "C", "N", "C", "C", "H", "H", "H", "H", "H", "H", "H", "H", "H", "H"],
 "positions": [[-1.557, -1.283, 1.954], [-1.256, -0.352, 1.027], [0.083, -0.26, 0.347], [0.972, 1.286, 0.708], [1.112, 1.146, 2.452], [1.715, 1.983, 3.261], [2.608, 3.51, 2.575], [0.004, -0.377, -1.119], [0.481, -1.412, -1.867], [0.328, -1.463, -3.25], [-0.323, -0.455, -3.914], [-0.805, 0.522, -3.245], [-0.677, 0.676, -1.86], [-2.497, -1.257, 2.387], [-0.819, -2.039, 2.224], [-1.943, 0.417, 0.771], [0.717, -1.105, 0.684], [0.608, 0.276, 2.934], [1.781, 1.885, 4.3], [1.013, -2.225, -1.341], [0.7, -2.296, -3.804], [-1.286, 1.319, -3.832], [-1.068, 1.532, -1.339]],
 "forces": [[1979.0, 665.0, -1522.0], [743.0, -776.0, 624.0], [635.0, -1343.0, 971.0], [112.0, 215.0, 484.0], [-1140.0, -1614.0, -149.0], [750.0, 1208.0, -1011.0], [-97.0, -112.0, 136.0], [-2134.0, 3173.0, -1969.0], [1066.0, -1803.0, 119.0], [-1089.0, 1941.0, 463.0], [1690.0, -3637.0, -1379.0], [-815.0, 2728.0, 1554.0], [945.0, -1905.0, 721.0], [-1553.0, -238.0, 924.0], [-361.0, 134.0, 30.0], [-642.0, 470.0, -186.0], [-275.0, 439.0, 116.0], [352.0, 658.0, -588.0], [25.0, -175.0, 1204.0], [-301.0, 367.0, -437.0], [132.0, -215.0, -451.0], [91.0, -371.0, 340.0], [-114.0, 190.0, 6.0]]}

F/C(=C/c1ccco1)C1CC1:

Energy above the relaxed shape: 1050 meV

{"atoms": ["F", "C", "C", "C", "C", "C", "C", "O", "C", "C", "C", "H", "H", "H", "H", "H", "H", "H", "H", "H"],
 "positions": [[-2.151, -1.788, -0.342], [-1.133, -0.884, -0.177], [-1.16, -0.273, 1.062], [-0.129, 0.675, 1.456], [1.256, 0.803, 1.248], [1.672, 1.985, 2.045], [0.524, 2.381, 2.614], [-0.566, 1.656, 2.329], [-0.226, -0.679, -1.24], [0.178, -1.888, -2.026], [-0.732, -1.032, -2.671], [-1.899, -0.447, 1.73], [1.866, 0.2, 0.622], [2.608, 2.317, 2.045], [0.279, 3.235, 3.297], [0.445, 0.123, -1.168], [1.274, -1.956, -2.477], [-0.151, -2.841, -1.69], [-1.749, -1.349, -2.776], [-0.388, -0.391, -3.528]],
 "forces": [[785.0, 291.0, -613.0], [-1931.0, 725.0, 4113.0], [3016.0, 184.0, -3914.0], [1300.0, -206.0, -48.0], [-2042.0, 1374.0, 1240.0], [-3994.0, -3465.0, -1731.0], [-413.0, 2850.0, 2261.0], [774.0, -937.0, -926.0], [-474.0, -1119.0, -2258.0], [4843.0, -1856.0, -628.0], [-1104.0, 2567.0, -1799.0], [-2258.0, -660.0, 1749.0], [265.0, -378.0, -198.0], [3310.0, 1649.0, 421.0], [571.0, -998.0, -818.0], [628.0, 814.0, 226.0], [-2343.0, 311.0, 1238.0], [-279.0, -490.0, 340.0], [-361.0, -9.0, 137.0], [-293.0, -646.0, 1207.0]]}